Bonds broken and formed, computed (isolated molecules, 298.15 K, bond dissociation enthalpies in kJ/mol, machine-learned potential, ±2 kJ/mol)

COc1c[nH]c2cc(Cl)ccc12 + O → CO + Oc1c[nH]c2cc(Cl)ccc12: ΔH 25.2 kJ/mol
  broken: C-O in COc1c[nH]c2cc(Cl)ccc12 228.1, O-H in O 496.4
  formed: C-O in CO 384.1, O-H in Oc1c[nH]c2cc(Cl)ccc12 315.2